Geometry (computed, gas phase, Å, at the energy minimum)

O=C1NC[C@H]1c1ccncc1, C8H8N2O

Rotational constants (GHz): 2.564, 0.769, 0.619

19
C8H8N2O
O 1.83 -1.66 1.68
C 1.16 -0.66 1.75
N 1.34 0.53 2.38
C 0.12 1.15 1.87
C -0.20 -0.20 1.18
C -0.35 -0.23 -0.31
C -1.06 0.75 -0.99
C -1.19 0.66 -2.37
N -0.66 -0.32 -3.10
C 0.02 -1.26 -2.44
C 0.20 -1.27 -1.06
H 2.12 0.90 2.91
H 0.30 1.97 1.17
H -0.58 1.46 2.64
H -1.02 -0.73 1.67
H -1.51 1.58 -0.46
H -1.74 1.42 -2.91
H 0.44 -2.05 -3.04
H 0.77 -2.05 -0.58

Cc1cccc2ccc(CO)cc12, C12H12O

Rotational constants (GHz): 1.595, 0.545, 0.418

25
C12H12O
C 2.05 -1.48 -1.39
C 0.56 -1.32 -1.29
C -0.27 -2.02 -2.12
C -1.68 -1.89 -2.04
C -2.24 -1.04 -1.12
C -1.41 -0.29 -0.25
C -1.97 0.61 0.70
C -1.17 1.33 1.54
C 0.24 1.20 1.47
C 1.10 2.02 2.39
O 0.87 3.42 2.25
C 0.80 0.35 0.55
C -0.00 -0.42 -0.33
H 2.31 -2.19 -2.17
H 2.54 -0.53 -1.62
H 2.47 -1.85 -0.45
H 0.15 -2.70 -2.84
H -2.30 -2.46 -2.70
H -3.31 -0.93 -1.05
H -3.05 0.70 0.76
H -1.60 2.02 2.26
H 2.16 1.78 2.22
H 0.87 1.80 3.43
H 0.98 3.64 1.32
H 1.88 0.26 0.50

O=C(C[C@H]1CCCCCN1)[C@@H]1C[C@@H]([N+](=O)[O-])C1, C12H20N2O3

Rotational constants (GHz): 1.033, 0.208, 0.191

37
C12H20N2O3
O -1.25 1.79 0.16
C -1.44 0.75 0.76
C -0.36 0.14 1.63
C 1.00 0.27 0.97
C 2.12 -0.20 1.90
C 3.53 0.15 1.44
C 3.89 -0.22 -0.00
C 3.14 0.62 -1.04
C 1.74 0.10 -1.39
N 0.97 -0.48 -0.29
C -2.73 -0.01 0.65
C -2.60 -1.07 -0.49
C -3.29 -0.05 -1.40
N -4.31 -0.59 -2.35
O -4.12 -1.70 -2.82
O -5.26 0.14 -2.61
C -3.81 0.71 -0.19
H -0.59 -0.91 1.83
H -0.38 0.66 2.59
H 1.15 1.33 0.72
H 2.03 -1.29 2.00
H 1.96 0.21 2.90
H 4.24 -0.33 2.12
H 3.68 1.23 1.55
H 3.71 -1.28 -0.18
H 4.96 -0.06 -0.13
H 3.71 0.68 -1.96
H 3.06 1.65 -0.66
H 1.83 -0.68 -2.15
H 1.15 0.90 -1.83
H 1.30 -1.42 -0.11
H -3.03 -0.41 1.62
H -1.60 -1.39 -0.77
H -3.24 -1.94 -0.32
H -2.60 0.52 -2.01
H -3.75 1.79 -0.23
H -4.81 0.39 0.08